Calculated conformers (gas phase, atoms numbered as in the SMILES, hydrogens last, machine-learned potential, ±0.004 eV)

C[P@]([C@H](F)NC(=O)Nc1nn[nH]n1)n1cnnc1C=O:

conformer	shape	ΔE (eV)
1	C1-P2-C3-F4 -29°; P2-C3-N5-C6 -145°; C3-N5-C6-O7 5°; N5-C6-N8-C9 -7°; C6-N8-C9-N10 -168°; hydrogen bond N5-H···N13 1.86 Å	0.000
2	C1-P2-C3-F4 -34°; P2-C3-N5-C6 -147°; C3-N5-C6-O7 3°; N5-C6-N8-C9 -9°; C6-N8-C9-N10 -169°; hydrogen bond N5-H···N13 1.87 Å	0.046
3	C1-P2-C3-F4 81°; P2-C3-N5-C6 -137°; C3-N5-C6-O7 10°; N5-C6-N8-C9 2°; C6-N8-C9-N10 178°; hydrogen bond N5-H···N13 1.98 Å	0.120
4	C1-P2-C3-F4 -155°; P2-C3-N5-C6 -140°; C3-N5-C6-O7 11°; N5-C6-N8-C9 5°; C6-N8-C9-N10 178°; hydrogen bond N5-H···N13 1.98 Å	0.147

C[P@]([C@@H](F)NC(=O)Nc1nn[nH]n1)n1cnnc1C=O:

conformer	shape	ΔE (eV)
1	C1-P2-C3-F4 97°; P2-C3-N5-C6 -42°; C3-N5-C6-O7 9°; N5-C6-N8-C9 3°; C6-N8-C9-N10 178°; hydrogen bond N5-H···N13 1.98 Å	0.000
2	C1-P2-C3-F4 72°; P2-C3-N5-C6 121°; C3-N5-C6-O7 0°; N5-C6-N8-C9 2°; C6-N8-C9-N10 -179°; hydrogen bond N5-H···N13 1.99 Å	0.003
3	C1-P2-C3-F4 72°; P2-C3-N5-C6 122°; C3-N5-C6-O7 1°; N5-C6-N8-C9 5°; C6-N8-C9-N10 178°; hydrogen bond N5-H···N13 1.99 Å	0.003
4	C1-P2-C3-F4 -62°; P2-C3-N5-C6 143°; C3-N5-C6-O7 -8°; N5-C6-N8-C9 -2°; C6-N8-C9-N10 -1°; hydrogen bond N5-H···N10 1.94 Å	0.143
5	C1-P2-C3-F4 -66°; P2-C3-N5-C6 142°; C3-N5-C6-O7 -11°; N5-C6-N8-C9 -5°; C6-N8-C9-N10 -177°; hydrogen bond N5-H···N13 1.98 Å	0.187

C[P@]([C@@H](F)OC[C@H](F)CS(C)(=O)=O)n1cnnn1:

conformer	shape	ΔE (eV)
1	C1-P2-C3-F4 68°; P2-C3-O5-C6 148°; C3-O5-C6-C7 -96°; O5-C6-C7-F8 -72°; C6-C7-C9-S10 -85°	0.000
2	C1-P2-C3-F4 84°; P2-C3-O5-C6 173°; C3-O5-C6-C7 -112°; O5-C6-C7-F8 -165°; C6-C7-C9-S10 57°	0.058
3	C1-P2-C3-F4 67°; P2-C3-O5-C6 166°; C3-O5-C6-C7 -176°; O5-C6-C7-F8 69°; C6-C7-C9-S10 -168°	0.062
4	C1-P2-C3-F4 73°; P2-C3-O5-C6 165°; C3-O5-C6-C7 -88°; O5-C6-C7-F8 70°; C6-C7-C9-S10 -88°	0.077
5	C1-P2-C3-F4 68°; P2-C3-O5-C6 -56°; C3-O5-C6-C7 -135°; O5-C6-C7-F8 -171°; C6-C7-C9-S10 -169°	0.180

C[P@](C(N)N)n1ccc(Br)n1:

conformer	shape	ΔE (eV)
1	C1-P2-C3-N4 -156°; P2-C3-N4-H16 -48°; P2-C3-N5-H18 -175°; C1-P2-N6-C7 -130°	0.000
2	C1-P2-C3-N4 -33°; P2-C3-N4-H16 -49°; P2-C3-N5-H18 -174°; C1-P2-N6-C7 -135°	0.041
3	C1-P2-C3-N4 -35°; P2-C3-N4-H16 63°; P2-C3-N5-H18 64°; C1-P2-N6-C7 -131°	0.044
4	C1-P2-C3-N4 84°; P2-C3-N4-H16 -67°; P2-C3-N5-H18 -57°; C1-P2-N6-C7 -129°; hydrogen bond N5-H···N11 2.25 Å	0.074
5	C1-P2-C3-N4 -174°; P2-C3-N4-H16 -50°; P2-C3-N5-H18 -77°; C1-P2-N6-C7 -134°	0.080